Electron affinities of radicals (calculated, gas phase, 298.15 K, from a machine-learned potential, ±0.5 kcal/mol):

{"radical": "[C]#CCN1CC1NC(C)=O", "anion": "[C-]#CCN1CC1NC(C)=O", "electron_affinity_kcal_per_mol": 84.8}
{"radical": "C#CCN1CC1[N]C(C)=O", "anion": "C#CCN1CC1[N-]C(C)=O", "electron_affinity_kcal_per_mol": 67.3}
{"radical": "C#CCN1CC1NC([CH2])=O", "anion": "C#CCN1CC1NC([CH2-])=O", "electron_affinity_kcal_per_mol": 42.9}
{"radical": "CC(C)(C)c1cnc(C[O])cn1", "anion": "CC(C)(C)c1cnc(C[O-])cn1", "electron_affinity_kcal_per_mol": 54.0}